**Conformers of C=CCC(=O)/C=C\[C@H](O)C1CCC1, calculated (gas phase, atoms numbered as in the SMILES, hydrogens last, ±0.4 kJ/mol)**

conformer	shape	relative energy (kJ/mol)
1	C1-C2-C3-C4 -126°; C2-C3-C4-O5 -7°; C3-C4-C6-C7 -159°; C6-C7-C8-O9 -74°; C7-C8-O9-H22 70°; hydrogen bond O9-H···O5 1.99 Å	0.0
2	C1-C2-C3-C4 117°; C2-C3-C4-O5 102°; C3-C4-C6-C7 -159°; C6-C7-C8-O9 -74°; C7-C8-O9-H22 70°; hydrogen bond O9-H···O5 2.01 Å	0.3
3	C1-C2-C3-C4 -128°; C2-C3-C4-O5 -7°; C3-C4-C6-C7 -161°; C6-C7-C8-O9 -71°; C7-C8-O9-H22 71°; hydrogen bond O9-H···O5 1.98 Å	1.6
4	C1-C2-C3-C4 -122°; C2-C3-C4-O5 -59°; C3-C4-C6-C7 -155°; C6-C7-C8-O9 -75°; C7-C8-O9-H22 70°; hydrogen bond O9-H···O5 1.99 Å	2.9
5	C1-C2-C3-C4 -115°; C2-C3-C4-O5 -102°; C3-C4-C6-C7 167°; C6-C7-C8-O9 -150°; C7-C8-O9-H22 73°	6.4